Vibrations, calculated (isolated molecules, harmonic)

C[C@H](CNO)[C@H]1[C@H](CN)CC[C@@]1(S)Cl, C9H19ClN2OS:

Frequencies (harmonic, cm-1): 47, 58, 88, 142, 150, 165, 176, 193, 210, 223, 247, 268, 290, 302, 312, 322, 365, 375, 396, 411, 469, 536, 557, 584, 624, 647, 730, 761, 825, 853, 872, 877, 896, 925, 947, 954, 966, 999, 1014, 1030, 1054, 1058, 1078, 1097, 1119, 1138, 1138, 1171, 1189, 1212, 1233, 1248, 1251, 1279, 1313, 1324, 1330, 1338, 1352, 1377, 1387, 1408, 1413, 1428, 1432, 1454, 1488, 1488, 1503, 1507, 1512, 1522, 1558, 1655, 2665, 3001, 3005, 3037, 3038, 3040, 3047, 3054, 3057, 3077, 3080, 3108, 3111, 3130, 3131, 3489, 3505, 3537, 3570
Zero-point energy: 750.9 kJ/mol
Entropy at 298.15 K (vibrations below 60 cm^-1 counted as 60): 513.9 J/(mol K)
Rotational constants (GHz): 0.658, 0.485, 0.387

C[C@H](CNO)[C@H]1[C@@H](CN)CC[C@]1(S)Cl, C9H19ClN2OS:

Frequencies (harmonic, cm-1): 59, 71, 101, 120, 146, 159, 166, 190, 200, 232, 244, 259, 281, 290, 301, 328, 341, 358, 401, 420, 481, 489, 512, 537, 582, 632, 686, 767, 814, 842, 858, 875, 892, 920, 940, 945, 984, 996, 1005, 1043, 1050, 1062, 1075, 1091, 1100, 1134, 1160, 1170, 1199, 1207, 1230, 1248, 1259, 1289, 1304, 1319, 1332, 1337, 1355, 1364, 1369, 1388, 1398, 1410, 1424, 1435, 1485, 1487, 1495, 1501, 1508, 1514, 1517, 1659, 2523, 2993, 3000, 3012, 3040, 3040, 3046, 3055, 3059, 3069, 3108, 3114, 3127, 3129, 3147, 3487, 3510, 3593, 3834
Zero-point energy: 749.0 kJ/mol
Entropy at 298.15 K (vibrations below 60 cm^-1 counted as 60): 518.0 J/(mol K)
Rotational constants (GHz): 0.721, 0.423, 0.341